Heats of reaction, calculated (gas phase, 298.15 K, ±0.5 to 1.2 kcal/mol)

{"reaction": "COc1cccc(C=CCCN)c1 + Cl -> COc1cccc(CC(Cl)CCN)c1", "type": "addition of hydrogen chloride to the C=C bond", "reaction_enthalpy_kcal_per_mol": -13.2}
{"reaction": "COc1cccc(C=CCCN)c1 + O[N+](=O)[O-] -> COc1cc(C=CCCN)ccc1[N+](=O)[O-] + O", "type": "nitration of the aromatic ring with nitric acid", "reaction_enthalpy_kcal_per_mol": -25.2}
{"reaction": "COc1cccc(C=CCCN)c1 + ClCl -> COc1cc(Cl)cc(C=CCCN)c1 + Cl", "type": "chlorination of the aromatic ring", "reaction_enthalpy_kcal_per_mol": -29.6}
{"reaction": "COc1cccc(C=CCCN)c1 + BrBr -> COc1cccc(C(Br)C(Br)CCN)c1", "type": "addition of bromine to the C=C bond", "reaction_enthalpy_kcal_per_mol": -25.2}
{"reaction": "COc1cccc(C=CCCN)c1 + C -> CC=Cc1cccc(OC)c1 + CCN", "type": "exchange of groups with methane", "reaction_enthalpy_kcal_per_mol": 3.3}
{"reaction": "COc1cccc(C=CCCN)c1 + ClCl -> NCCC=Cc1cccc(OCCl)c1 + Cl", "type": "chlorination of a saturated carbon", "reaction_enthalpy_kcal_per_mol": -30.1}
{"reaction": "COc1cccc(C=CCCN)c1 + Br -> COc1cccc(CC(Br)CCN)c1", "type": "addition of hydrogen bromide to the C=C bond", "reaction_enthalpy_kcal_per_mol": -15.2}
{"reaction": "COc1cccc(C=CCCN)c1 + [H][H] -> COc1cccc(CCCCN)c1", "type": "hydrogenation of the C=C bond", "reaction_enthalpy_kcal_per_mol": -25.2}
{"reaction": "NC1CCN(Br)C1 + ClCl -> NC1CC(Cl)N(Br)C1 + Cl", "type": "chlorination of a saturated carbon", "reaction_enthalpy_kcal_per_mol": -33.0}
{"reaction": "NC1CCN(Br)C1 + ClCl -> NC1CN(Br)CC1Cl + Cl", "type": "chlorination of a saturated carbon", "reaction_enthalpy_kcal_per_mol": -29.2}
{"reaction": "CSCC(N)c1ccc(Cl)cc1 + C -> CCSC + NCc1ccc(Cl)cc1", "type": "exchange of groups with methane", "reaction_enthalpy_kcal_per_mol": 7.6}
{"reaction": "CSCC(N)c1ccc(Cl)cc1 + O[N+](=O)[O-] -> CSCC(N)c1ccc(Cl)cc1[N+](=O)[O-] + O", "type": "nitration of the aromatic ring with nitric acid", "reaction_enthalpy_kcal_per_mol": -25.4}
{"reaction": "CSCC(N)c1ccc(Cl)cc1 + ClCl -> CSCC(N)c1ccc(Cl)c(Cl)c1 + Cl", "type": "chlorination of the aromatic ring", "reaction_enthalpy_kcal_per_mol": -27.4}
{"reaction": "CSCC(N)c1ccc(Cl)cc1 + C -> CSCCN + Cc1ccc(Cl)cc1", "type": "exchange of groups with methane", "reaction_enthalpy_kcal_per_mol": 6.2}
{"reaction": "CSCC(N)c1ccc(Cl)cc1 + ClCl -> CSCC(N)c1ccc(Cl)cc1Cl + Cl", "type": "chlorination of the aromatic ring", "reaction_enthalpy_kcal_per_mol": -29.3}
{"reaction": "CSCC(N)c1ccc(Cl)cc1 + OO -> CS(=O)CC(N)c1ccc(Cl)cc1 + O", "type": "oxidation of the sulfur atom with hydrogen peroxide", "reaction_enthalpy_kcal_per_mol": -51.3}
{"reaction": "CSCC(N)c1ccc(Cl)cc1 + ClCl -> NC(CSCCl)c1ccc(Cl)cc1 + Cl", "type": "chlorination of a saturated carbon", "reaction_enthalpy_kcal_per_mol": -27.3}
{"reaction": "CSCC(N)c1ccc(Cl)cc1 + ClCl -> CSC(Cl)C(N)c1ccc(Cl)cc1 + Cl", "type": "chlorination of a saturated carbon", "reaction_enthalpy_kcal_per_mol": -28.1}
{"reaction": "CC(C)c1ccc2c(O)c[nH]c2c1 + ClCl -> CC(C)c1ccc2c(O)c[nH]c2c1Cl + Cl", "type": "chlorination of the aromatic ring", "reaction_enthalpy_kcal_per_mol": -30.2}
{"reaction": "CC(C)c1ccc2c(O)c[nH]c2c1 + ClCl -> CC(CCl)c1ccc2c(O)c[nH]c2c1 + Cl", "type": "chlorination of a saturated carbon", "reaction_enthalpy_kcal_per_mol": -29.1}
{"reaction": "CC(C)c1ccc2c(O)c[nH]c2c1 + ClCl -> CC(C)c1ccc2c(O)c(Cl)[nH]c2c1 + Cl", "type": "chlorination of the aromatic ring", "reaction_enthalpy_kcal_per_mol": -28.3}
{"reaction": "CC(C)c1ccc2c(O)c[nH]c2c1 + ClCl -> CC(C)(Cl)c1ccc2c(O)c[nH]c2c1 + Cl", "type": "chlorination of a saturated carbon", "reaction_enthalpy_kcal_per_mol": -31.2}
{"reaction": "CC(C)c1ccc2c(O)c[nH]c2c1 + O[N+](=O)[O-] -> CC(C)c1cc2[nH]cc(O)c2cc1[N+](=O)[O-] + O", "type": "nitration of the aromatic ring with nitric acid", "reaction_enthalpy_kcal_per_mol": -28.4}
{"reaction": "CC(C)c1ccc2c(O)c[nH]c2c1 + O[N+](=O)[O-] -> CC(C)c1cc([N+](=O)[O-])c2c(O)c[nH]c2c1 + O", "type": "nitration of the aromatic ring with nitric acid", "reaction_enthalpy_kcal_per_mol": -34.5}
{"reaction": "CC(C)c1ccc2c(O)c[nH]c2c1 + C -> CC + CCc1ccc2c(O)c[nH]c2c1", "type": "exchange of groups with methane", "reaction_enthalpy_kcal_per_mol": 3.9}
{"reaction": "CC(=O)OCC(N)(O)[SiH3] + ClCl -> NC(O)([SiH3])COC(=O)CCl + Cl", "type": "chlorination of a saturated carbon", "reaction_enthalpy_kcal_per_mol": -22.8}
{"reaction": "CC(=O)OCC(N)(O)[SiH3] -> CC(=O)OC=C(N)[SiH3] + O", "type": "loss of water", "reaction_enthalpy_kcal_per_mol": 6.8}
{"reaction": "CC(=O)OCC(N)(O)[SiH3] + O -> CC(=O)O + NC(O)([SiH3])CO", "type": "hydrolysis of the C(=O)-O bond", "reaction_enthalpy_kcal_per_mol": 3.4}
{"reaction": "CC(=O)OCC(N)(O)[SiH3] + C -> CCOC(C)=O + NC(O)[SiH3]", "type": "exchange of groups with methane", "reaction_enthalpy_kcal_per_mol": 7.3}
{"reaction": "CC(=O)OCC(N)(O)[SiH3] + ClCl -> CC(=O)OC(Cl)C(N)(O)[SiH3] + Cl", "type": "chlorination of a saturated carbon", "reaction_enthalpy_kcal_per_mol": -29.8}
{"reaction": "Clc1cc2cccc(C3CC3)c2[nH]1 + ClCl -> Clc1cc(C2CC2)c2[nH]c(Cl)cc2c1 + Cl", "type": "chlorination of the aromatic ring", "reaction_enthalpy_kcal_per_mol": -29.4}
{"reaction": "Clc1cc2cccc(C3CC3)c2[nH]1 + O[N+](=O)[O-] -> O=[N+]([O-])c1cc(C2CC2)c2[nH]c(Cl)cc2c1 + O", "type": "nitration of the aromatic ring with nitric acid", "reaction_enthalpy_kcal_per_mol": -32.2}
{"reaction": "Clc1cc2cccc(C3CC3)c2[nH]1 + ClCl -> Clc1[nH]c2c(C3CC3)cccc2c1Cl + Cl", "type": "chlorination of the aromatic ring", "reaction_enthalpy_kcal_per_mol": -26.8}
{"reaction": "Clc1cc2cccc(C3CC3)c2[nH]1 + O[N+](=O)[O-] -> O=[N+]([O-])c1ccc2cc(Cl)[nH]c2c1C1CC1 + O", "type": "nitration of the aromatic ring with nitric acid", "reaction_enthalpy_kcal_per_mol": -29.1}
{"reaction": "Clc1cc2cccc(C3CC3)c2[nH]1 + ClCl -> Clc1cc2cccc(C3(Cl)CC3)c2[nH]1 + Cl", "type": "chlorination of a saturated carbon", "reaction_enthalpy_kcal_per_mol": -29.6}
{"reaction": "Clc1cc2cccc(C3CC3)c2[nH]1 + [H][H] -> CCCc1cccc2cc(Cl)[nH]c12", "type": "opening of the three-membered ring with hydrogen", "reaction_enthalpy_kcal_per_mol": -35.7}
{"reaction": "Clc1cc2cccc(C3CC3)c2[nH]1 + [H][H] -> CC(C)c1cccc2cc(Cl)[nH]c12", "type": "opening of the three-membered ring with hydrogen", "reaction_enthalpy_kcal_per_mol": -35.6}
{"reaction": "Clc1cc2cccc(C3CC3)c2[nH]1 + ClCl -> Clc1cc2cccc(C3CC3Cl)c2[nH]1 + Cl", "type": "chlorination of a saturated carbon", "reaction_enthalpy_kcal_per_mol": -28.9}
{"reaction": "CS(=O)CC1CC1 + ClCl -> CS(=O)CC1(Cl)CC1 + Cl", "type": "chlorination of a saturated carbon", "reaction_enthalpy_kcal_per_mol": -28.9}
{"reaction": "CS(=O)CC1CC1 + [H][H] -> CC(C)CS(C)=O", "type": "opening of the three-membered ring with hydrogen", "reaction_enthalpy_kcal_per_mol": -37.9}
{"reaction": "CS(=O)CC1CC1 + ClCl -> CS(=O)CC1CC1Cl + Cl", "type": "chlorination of a saturated carbon", "reaction_enthalpy_kcal_per_mol": -27.9}
{"reaction": "CS(=O)CC1CC1 + [H][H] -> CCCCS(C)=O", "type": "opening of the three-membered ring with hydrogen", "reaction_enthalpy_kcal_per_mol": -36.3}
{"reaction": "CS(=O)CC1CC1 + C -> CC1CC1 + CS(C)=O", "type": "exchange of groups with methane", "reaction_enthalpy_kcal_per_mol": 3.5}
{"reaction": "CS(=O)(=O)c1cc2cccc(CN)c2[nH]1 + ClCl -> CS(=O)(=O)c1cc2ccc(Cl)c(CN)c2[nH]1 + Cl", "type": "chlorination of the aromatic ring", "reaction_enthalpy_kcal_per_mol": -28.8}
{"reaction": "CS(=O)(=O)c1cc2cccc(CN)c2[nH]1 + ClCl -> NCc1cccc2cc(S(=O)(=O)CCl)[nH]c12 + Cl", "type": "chlorination of a saturated carbon", "reaction_enthalpy_kcal_per_mol": -23.1}
{"reaction": "CS(=O)(=O)c1cc2cccc(CN)c2[nH]1 + C -> CN + Cc1cccc2cc(S(C)(=O)=O)[nH]c12", "type": "exchange of groups with methane", "reaction_enthalpy_kcal_per_mol": 6.9}
{"reaction": "CS(=O)(=O)c1cc2cccc(CN)c2[nH]1 + ClCl -> CS(=O)(=O)c1cc2cccc(C(N)Cl)c2[nH]1 + Cl", "type": "chlorination of a saturated carbon", "reaction_enthalpy_kcal_per_mol": -32.6}
{"reaction": "CS(=O)(=O)c1cc2cccc(CN)c2[nH]1 + O[N+](=O)[O-] -> CS(=O)(=O)c1[nH]c2c(CN)cccc2c1[N+](=O)[O-] + O", "type": "nitration of the aromatic ring with nitric acid", "reaction_enthalpy_kcal_per_mol": -27.2}
{"reaction": "CS(=O)(=O)c1cc2cccc(CN)c2[nH]1 + O[N+](=O)[O-] -> CS(=O)(=O)c1cc2c([N+](=O)[O-])ccc(CN)c2[nH]1 + O", "type": "nitration of the aromatic ring with nitric acid", "reaction_enthalpy_kcal_per_mol": -30.3}
{"reaction": "CS(=O)(=O)c1cc2cccc(CN)c2[nH]1 + ClCl -> CS(=O)(=O)c1cc2cc(Cl)cc(CN)c2[nH]1 + Cl", "type": "chlorination of the aromatic ring", "reaction_enthalpy_kcal_per_mol": -29.0}
{"reaction": "NCC(=O)CCC=O + O -> NCC(O)(O)CCC=O", "type": "hydration of the carbonyl group", "reaction_enthalpy_kcal_per_mol": -6.4}
{"reaction": "NCC(=O)CCC=O + [H][H] -> NCC(O)CCC=O", "type": "hydrogenation of the C=O bond", "reaction_enthalpy_kcal_per_mol": -14.6}
{"reaction": "NCC(=O)CCC=O + ClCl -> NC(Cl)C(=O)CCC=O + Cl", "type": "chlorination of a saturated carbon", "reaction_enthalpy_kcal_per_mol": -32.8}
{"reaction": "NCC(=O)CCC=O + O -> NCC(=O)CCC(O)O", "type": "hydration of the carbonyl group", "reaction_enthalpy_kcal_per_mol": -5.7}
{"reaction": "NCC(=O)CCC=O + NO -> NCC(CCC=O)=NO + O", "type": "oxime formation", "reaction_enthalpy_kcal_per_mol": -8.4}
{"reaction": "NCC(=O)CCC=O + OO -> NCC(=O)CCC(=O)O + O", "type": "oxidation of the C(=O)-H group with hydrogen peroxide", "reaction_enthalpy_kcal_per_mol": -88.5}
{"reaction": "NCC(=O)CCC=O + [H][H] -> NCC(=O)CCCO", "type": "hydrogenation of the C=O bond", "reaction_enthalpy_kcal_per_mol": -16.2}
{"reaction": "NCC(=O)CCC=O + CO -> COC(O)CCC(=O)CN", "type": "addition of methanol to the carbonyl group", "reaction_enthalpy_kcal_per_mol": -11.7}
{"reaction": "CSCC(N)CC=O + NO -> CSCC(N)CC=NO + O", "type": "oxime formation", "reaction_enthalpy_kcal_per_mol": -11.6}
{"reaction": "CSCC(N)CC=O + CN -> CN=CCC(N)CSC + O", "type": "imine formation with methylamine", "reaction_enthalpy_kcal_per_mol": -2.0}
{"reaction": "CSCC(N)CC=O + ClCl -> CSCC(N)(Cl)CC=O + Cl", "type": "chlorination of a saturated carbon", "reaction_enthalpy_kcal_per_mol": -33.1}
{"reaction": "CSCC(N)CC=O + OO -> CS(=O)CC(N)CC=O + O", "type": "oxidation of the sulfur atom with hydrogen peroxide", "reaction_enthalpy_kcal_per_mol": -51.6}
{"reaction": "CSCC(N)CC=O + OO -> CSCC(N)CC(=O)O + O", "type": "oxidation of the C(=O)-H group with hydrogen peroxide", "reaction_enthalpy_kcal_per_mol": -88.8}
{"reaction": "CSCC(N)CC=O + CO -> COC(O)CC(N)CSC", "type": "addition of methanol to the carbonyl group", "reaction_enthalpy_kcal_per_mol": -12.1}
{"reaction": "CSCC(N)CC=O + C#N -> CSCC(N)CC(O)C#N", "type": "addition of hydrogen cyanide to the carbonyl group", "reaction_enthalpy_kcal_per_mol": -12.9}
{"reaction": "CSCC(N)CC=O + O -> CSCC(N)CC(O)O", "type": "hydration of the carbonyl group", "reaction_enthalpy_kcal_per_mol": -8.3}
{"reaction": "NC1(C(=O)c2ncc3ccc4c(c3n2)CCNC4)CCCC1 + O[N+](=O)[O-] -> NC1(C(=O)c2nc([N+](=O)[O-])c3ccc4c(c3n2)CCNC4)CCCC1 + O", "type": "nitration of the aromatic ring with nitric acid", "reaction_enthalpy_kcal_per_mol": -24.8}
{"reaction": "NC1(C(=O)c2ncc3ccc4c(c3n2)CCNC4)CCCC1 + C#N -> N#CC(O)(c1ncc2ccc3c(c2n1)CCNC3)C1(N)CCCC1", "type": "addition of hydrogen cyanide to the carbonyl group", "reaction_enthalpy_kcal_per_mol": -16.7}
{"reaction": "NC1(C(=O)c2ncc3ccc4c(c3n2)CCNC4)CCCC1 + C -> CC1(N)CCCC1 + O=Cc1ncc2ccc3c(c2n1)CCNC3", "type": "exchange of groups with methane", "reaction_enthalpy_kcal_per_mol": 8.3}
{"reaction": "NC1(C(=O)c2ncc3ccc4c(c3n2)CCNC4)CCCC1 + C -> Cc1ncc2ccc3c(c2n1)CCNC3 + NC1(C=O)CCCC1", "type": "exchange of groups with methane", "reaction_enthalpy_kcal_per_mol": 4.8}
{"reaction": "NC1(C(=O)c2ncc3ccc4c(c3n2)CCNC4)CCCC1 + NO -> NC1(C(=NO)c2ncc3ccc4c(c3n2)CCNC4)CCCC1 + O", "type": "oxime formation", "reaction_enthalpy_kcal_per_mol": -12.6}
{"reaction": "NC1(C(=O)c2ncc3ccc4c(c3n2)CCNC4)CCCC1 + ClCl -> NC1(C(=O)c2ncc3ccc4c(c3n2)CCNC4)CCC(Cl)C1 + Cl", "type": "chlorination of a saturated carbon", "reaction_enthalpy_kcal_per_mol": -32.0}
{"reaction": "NC1(C(=O)c2ncc3ccc4c(c3n2)CCNC4)CCCC1 + ClCl -> NC1(C(=O)c2ncc3c(Cl)cc4c(c3n2)CCNC4)CCCC1 + Cl", "type": "chlorination of the aromatic ring", "reaction_enthalpy_kcal_per_mol": -28.2}
{"reaction": "NC1(C(=O)c2ncc3ccc4c(c3n2)CCNC4)CCCC1 + O -> NC1(C(O)(O)c2ncc3ccc4c(c3n2)CCNC4)CCCC1", "type": "hydration of the carbonyl group", "reaction_enthalpy_kcal_per_mol": -11.5}